# Enthalpies of homolysis (computed, gas phase, 298.15 K, some bonds left out, machine-learned potential, ±2 kJ/mol)

## CCC(=O)Nc1cccc(-c2ccccc2)c1

| bond | radicals formed | enthalpy of homolysis (kJ/mol) |
| --- | --- | --- |
| C-C | CCC(=O)Nc1c[c]ccc1 + [c]1ccccc1 | 494 |
| C-H | CCC(=O)Nc1[c]ccc(-c2ccccc2)c1 + [H] | 474 |
| C-H | CCC(=O)Nc1cc[c]c(-c2ccccc2)c1 + [H] | 473 |
| C-H | CCC(=O)Nc1cccc(-c2cc[c]cc2)c1 + [H] | 472 |
| C-H | CCC(=O)Nc1c[c]cc(-c2ccccc2)c1 + [H] | 471 |
| C-H | CCC(=O)Nc1[c]c(-c2ccccc2)ccc1 + [H] | 471 |
| C-H | CCC(=O)Nc1cccc(-c2c[c]ccc2)c1 + [H] | 471 |
| C-H | CCC(=O)Nc1cccc(-c2[c]cccc2)c1 + [H] | 470 |
| C-N | CCC([NH])=O + [c]1cccc(-c2ccccc2)c1 | 459 |
| C-H | [CH2]CC(=O)Nc1cccc(-c2ccccc2)c1 + [H] | 423 |
| N-H | CCC(=O)[N]c1cccc(-c2ccccc2)c1 + [H] | 401 |
| C-H | C[CH]C(=O)Nc1cccc(-c2ccccc2)c1 + [H] | 388 |
| C-C | [CH2]C + O=[C]Nc1cccc(-c2ccccc2)c1 | 364 |
| C-C | [CH3] + [CH2]C(=O)Nc1cccc(-c2ccccc2)c1 | 359 |
| C-N | CC[C]=O + [NH]c1cccc(-c2ccccc2)c1 | 348 |

## CCC(=O)Nc1cccc(Br)c1

| bond | radicals formed | enthalpy of homolysis (kJ/mol) |
| --- | --- | --- |
| C-H | CCC(=O)Nc1cc[c]c(Br)c1 + [H] | 480 |
| C-H | CCC(=O)Nc1[c]c(Br)ccc1 + [H] | 478 |
| C-H | CCC(=O)Nc1[c]ccc(Br)c1 + [H] | 476 |
| C-H | CCC(=O)Nc1c[c]cc(Br)c1 + [H] | 471 |
| C-N | CCC([NH])=O + Brc1c[c]ccc1 | 459 |
| C-H | [CH2]CC(=O)Nc1cccc(Br)c1 + [H] | 426 |
| C-H | C[CH]C(=O)Nc1cccc(Br)c1 + [H] | 389 |
| C-C | [CH2]C + O=[C]Nc1cccc(Br)c1 | 366 |
| C-C | [CH3] + [CH2]C(=O)Nc1cccc(Br)c1 | 361 |
| C-N | CC[C]=O + [NH]c1cccc(Br)c1 | 350 |
| C-Br | CCC(=O)Nc1c[c]ccc1 + [Br] | 343 |

## CCC(=O)Nc1cccc(C#N)c1

| bond | radicals formed | enthalpy of homolysis (kJ/mol) |
| --- | --- | --- |
| C-C | CCC(=O)Nc1c[c]ccc1 + [C]#N | 559 |
| C-H | CCC(=O)Nc1cc[c]c(C#N)c1 + [H] | 482 |
| C-H | CCC(=O)Nc1[c]c(C#N)ccc1 + [H] | 480 |
| C-H | CCC(=O)Nc1[c]ccc(C#N)c1 + [H] | 475 |
| C-H | CCC(=O)Nc1c[c]cc(C#N)c1 + [H] | 474 |
| C-N | CCC([NH])=O + N#Cc1c[c]ccc1 | 461 |
| C-H | [CH2]CC(=O)Nc1cccc(C#N)c1 + [H] | 424 |
| N-H | CCC(=O)[N]c1cccc(C#N)c1 + [H] | 410 |
| C-H | C[CH]C(=O)Nc1cccc(C#N)c1 + [H] | 389 |
| C-C | [CH2]C + N#Cc1cccc(N[C]=O)c1 | 368 |
| C-C | [CH3] + [CH2]C(=O)Nc1cccc(C#N)c1 | 361 |
| C-N | CC[C]=O + N#Cc1cccc([NH])c1 | 353 |

## CCC(=O)Nc1cccc(C(=O)O)c1

| bond | radicals formed | enthalpy of homolysis (kJ/mol) |
| --- | --- | --- |
| C-H | CCC(=O)Nc1cc[c]c(C(=O)O)c1 + [H] | 480 |
| C-H | CCC(=O)Nc1[c]c(C(=O)O)ccc1 + [H] | 479 |
| C-H | CCC(=O)Nc1[c]ccc(C(=O)O)c1 + [H] | 474 |
| C-H | CCC(=O)Nc1c[c]cc(C(=O)O)c1 + [H] | 473 |
| C-N | CCC([NH])=O + O=C(O)c1c[c]ccc1 | 462 |
| C-O | CCC(=O)Nc1cccc([C]=O)c1 + [OH] | 459 |
| O-H | CCC(=O)Nc1cccc(C([O])=O)c1 + [H] | 459 |
| C-C | CCC(=O)Nc1c[c]ccc1 + O=[C]O | 448 |
| C-H | [CH2]CC(=O)Nc1cccc(C(=O)O)c1 + [H] | 424 |
| N-H | CCC(=O)[N]c1cccc(C(=O)O)c1 + [H] | 408 |
| C-H | C[CH]C(=O)Nc1cccc(C(=O)O)c1 + [H] | 389 |
| C-C | [CH2]C + O=[C]Nc1cccc(C(=O)O)c1 | 366 |
| C-C | [CH3] + [CH2]C(=O)Nc1cccc(C(=O)O)c1 | 360 |
| C-N | CC[C]=O + [NH]c1cccc(C(=O)O)c1 | 352 |

## CCC(=O)Nc1cccc(C(C)(C)C)c1

| bond | radicals formed | enthalpy of homolysis (kJ/mol) |
| --- | --- | --- |
| C-H | CCC(=O)Nc1[c]ccc(C(C)(C)C)c1 + [H] | 474 |
| C-H | CCC(=O)Nc1c[c]cc(C(C)(C)C)c1 + [H] | 471 |
| C-H | CCC(=O)Nc1cc[c]c(C(C)(C)C)c1 + [H] | 469 |
| C-H | CCC(=O)Nc1[c]c(C(C)(C)C)ccc1 + [H] | 467 |
| C-N | CCC([NH])=O + CC(C)(C)c1c[c]ccc1 | 459 |
| C-H | [CH2]C(C)(C)c1cccc(NC(=O)CC)c1 + [H] | 428 |
| C-H | [CH2]CC(=O)Nc1cccc(C(C)(C)C)c1 + [H] | 426 |
| C-C | CCC(=O)Nc1c[c]ccc1 + C[C](C)C | 413 |
| N-H | CCC(=O)[N]c1cccc(C(C)(C)C)c1 + [H] | 400 |
| C-H | C[CH]C(=O)Nc1cccc(C(C)(C)C)c1 + [H] | 388 |
| C-C | [CH2]C + CC(C)(C)c1cccc(N[C]=O)c1 | 363 |
| C-C | [CH3] + [CH2]C(=O)Nc1cccc(C(C)(C)C)c1 | 360 |
| C-N | CC[C]=O + CC(C)(C)c1cccc([NH])c1 | 347 |
| C-C | CCC(=O)Nc1cccc([C](C)C)c1 + [CH3] | 319 |

## CCC(=O)Nc1cccc(C(F)(F)F)c1

| bond | radicals formed | enthalpy of homolysis (kJ/mol) |
| --- | --- | --- |
| C-F | CCC(=O)Nc1cccc([C](F)F)c1 + [F] | 501 |
| C-H | CCC(=O)Nc1cc[c]c(C(F)(F)F)c1 + [H] | 481 |
| C-H | CCC(=O)Nc1[c]c(C(F)(F)F)ccc1 + [H] | 479 |
| C-H | CCC(=O)Nc1[c]ccc(C(F)(F)F)c1 + [H] | 475 |
| C-H | CCC(=O)Nc1c[c]cc(C(F)(F)F)c1 + [H] | 473 |
| C-C | CCC(=O)Nc1c[c]ccc1 + F[C](F)F | 462 |
| C-N | CCC([NH])=O + FC(F)(F)c1c[c]ccc1 | 461 |
| C-H | [CH2]CC(=O)Nc1cccc(C(F)(F)F)c1 + [H] | 424 |
| N-H | CCC(=O)[N]c1cccc(C(F)(F)F)c1 + [H] | 408 |
| C-H | C[CH]C(=O)Nc1cccc(C(F)(F)F)c1 + [H] | 389 |
| C-C | [CH2]C + O=[C]Nc1cccc(C(F)(F)F)c1 | 367 |
| C-C | [CH3] + [CH2]C(=O)Nc1cccc(C(F)(F)F)c1 | 361 |
| C-N | CC[C]=O + [NH]c1cccc(C(F)(F)F)c1 | 352 |

## CCC(=O)Nc1cccc(CC)c1

| bond | radicals formed | enthalpy of homolysis (kJ/mol) |
| --- | --- | --- |
| C-H | CCC(=O)Nc1cc[c]c(CC)c1 + [H] | 474 |
| C-H | CCC(=O)Nc1[c]ccc(CC)c1 + [H] | 474 |
| C-H | CCC(=O)Nc1[c]c(CC)ccc1 + [H] | 473 |
| C-H | CCC(=O)Nc1c[c]cc(CC)c1 + [H] | 471 |
| C-N | CCC([NH])=O + CCc1c[c]ccc1 | 459 |
| C-C | CCC(=O)Nc1c[c]ccc1 + [CH2]C | 428 |
| C-H | [CH2]Cc1cccc(NC(=O)CC)c1 + [H] | 426 |
| C-H | [CH2]CC(=O)Nc1cccc(CC)c1 + [H] | 426 |
| N-H | CCC(=O)[N]c1cccc(CC)c1 + [H] | 401 |
| C-H | C[CH]C(=O)Nc1cccc(CC)c1 + [H] | 389 |
| C-H | C[CH]c1cccc(NC(=O)CC)c1 + [H] | 365 |
| C-C | [CH2]C + CCc1cccc(N[C]=O)c1 | 363 |
| C-C | [CH3] + [CH2]C(=O)Nc1cccc(CC)c1 | 360 |
| C-N | CC[C]=O + CCc1cccc([NH])c1 | 347 |
| C-C | [CH2]c1cccc(NC(=O)CC)c1 + [CH3] | 325 |

## CCC(=O)Nc1cccc(CN)c1

| bond | radicals formed | enthalpy of homolysis (kJ/mol) |
| --- | --- | --- |
| C-H | CCC(=O)Nc1[c]ccc(CN)c1 + [H] | 475 |
| C-H | CCC(=O)Nc1cc[c]c(CN)c1 + [H] | 474 |
| C-H | CCC(=O)Nc1[c]c(CN)ccc1 + [H] | 472 |
| C-H | CCC(=O)Nc1c[c]cc(CN)c1 + [H] | 470 |
| C-N | CCC([NH])=O + NCc1c[c]ccc1 | 460 |
| C-H | [CH2]CC(=O)Nc1cccc(CN)c1 + [H] | 423 |
| N-H | CCC(=O)Nc1cccc(C[NH])c1 + [H] | 417 |
| N-H | CCC(=O)[N]c1cccc(CN)c1 + [H] | 401 |
| C-C | CCC(=O)Nc1c[c]ccc1 + [CH2]N | 400 |
| C-H | C[CH]C(=O)Nc1cccc(CN)c1 + [H] | 389 |
| C-C | [CH2]C + NCc1cccc(N[C]=O)c1 | 363 |
| C-C | [CH3] + [CH2]C(=O)Nc1cccc(CN)c1 | 360 |
| C-N | CC[C]=O + [NH]c1cccc(CN)c1 | 347 |
| C-H | CCC(=O)Nc1cccc([CH]N)c1 + [H] | 339 |
| C-N | [CH2]c1cccc(NC(=O)CC)c1 + [NH2] | 308 |